**Reaction enthalpies from bond strengths, calculated (gas phase, 298.15 K, bond dissociation enthalpies in kJ/mol, ±2 kJ/mol)**

O=CCOC(=O)c1cccc(F)c1 + N (ammonia) -> NCC=O + O=C(O)c1cccc(F)c1: ΔH -7.5 kJ/mol
  broken: C-O in O=CCOC(=O)c1cccc(F)c1 335.8, N-H in N (ammonia) 448.6
  formed: C-N in NCC=O 331.9, O-H in O=C(O)c1cccc(F)c1 460.0

CC(=O)NC1OC1c1ccccc1 + C (methane) -> CC (ethane) + O=CNC1OC1c1ccccc1: ΔH 38.7 kJ/mol
  broken: C-C in CC(=O)NC1OC1c1ccccc1 372.6, C-H in C (methane) 438.0
  formed: C-C in CC (ethane) 376.5, C-H in O=CNC1OC1c1ccccc1 395.4

C#CCC(=O)NCF + C (methane) -> CF (fluoromethane) + C#CCC(=O)NC: ΔH 39.4 kJ/mol
  broken: F-C in C#CCC(=O)NCF 455.0, C-H in C (methane) 438.0
  formed: F-C in CF (fluoromethane) 461.5, C-H in C#CCC(=O)NC 392.1

O=CC1CC(=O)N(C(=O)O)C1 + F (hydrogen fluoride) -> O=CC1CC(=O)N(F)C1 + O=CO (formic acid): ΔH 309.7 kJ/mol
  broken: N-C in O=CC1CC(=O)N(C(=O)O)C1 443.9, F-H in F (hydrogen fluoride) 570.3
  formed: N-F in O=CC1CC(=O)N(F)C1 292.9, C-H in O=CO (formic acid) 411.6